**(BeO)3 clusters (from a machine-learned potential, ±0.05 eV), computed**

| isomer | shape | neighbours per atom | relative energy (eV) |
| --- | --- | --- | --- |
| A | flat | 2.0 | 0.0 |
| B | straight | 1.7 | 4.2 |
| C | flat | 2.0 | 5.4 |
| D | long | 2.3 | 6.8 |
| E | compact | 2.3 | 7.0 |
| F | flattened | 2.0 | 7.2 |
| G | flat | 1.7 | 7.3 |

Isomer A (Å):
Be (-0.04, 0.33, 0.35); O (0.20, -0.82, 1.20); Be (0.74, -0.11, 2.34); O (0.09, 1.78, 0.32); Be (0.65, 1.95, 1.64); O (1.06, 1.22, 2.82)

Neighbours:
Be: 3 with 2 O
O: 3 with 2 Be

Isomer B (Å):
Be (-3.21, 1.58, 2.57); O (-2.45, 0.54, 3.12); Be (-0.15, -2.58, 4.82); O (-0.91, -1.56, 4.25); Be (-1.68, -0.51, 3.69); O (-4.01, 2.68, 1.98)

Neighbours:
Be: 2 with 2 O, 1 with 1 O
O: 2 with 2 Be, 1 with 1 Be

Isomer C (Å):
6
Be3O3
Be      0.244      1.719      2.241
O       0.108     -1.073      0.228
Be     -0.083     -2.229     -0.513
O       1.018      0.513      2.419
O      -0.018      1.717      0.821
Be      0.337      0.131      0.984

Neighbours:
Be: 1 with 2 O, 1 with 1 O, 1 with 3 O
O: 3 with 2 Be

* * *

**(Mg2SiO4)2 clusters (±0.05 eV)**

| isomer | shape | neighbours per atom | relative energy (eV) |
| --- | --- | --- | --- |
| A | compact | 2.9 | 0.0 |
| B | compact | 2.9 | 0.0 |
| C | compact | 2.9 | 0.3 |
| D | compact | 2.6 | 0.8 |
| E | compact | 2.7 | 1.1 |
| F | compact | 2.9 | 1.1 |
| G | compact | 2.9 | 1.1 |
| H | flattened | 2.6 | 1.3 |

Isomer A (Å):
O -0.009 1.453 0.280
O -1.788 -1.142 -1.129
Si 1.303 -1.153 1.761
Mg -0.088 -3.344 1.469
O -2.341 -0.643 1.448
Mg 1.621 1.224 1.207
O 2.485 -0.438 0.940
O 0.052 -1.429 0.588
Mg -0.295 -0.026 -0.871
Si -1.797 -1.691 0.372
O -1.802 -3.241 0.755
Mg -0.990 0.594 1.780
O 1.357 -2.608 2.410
O 0.689 0.131 2.623

Neighbours:
Mg: 4 with 3 O
O: 5 with 1 Mg and 1 Si, 1 with 3 Mg, 1 with 2 Mg and 2 Si, 1 with 2 Mg and 1 Si
Si: 2 with 4 O

Isomer B (Å):
O (-0.32, 1.66, 0.61); O (-2.78, -0.74, -0.27); Si (1.33, -1.48, 0.73); Mg (-0.33, -3.42, 1.18); O (-1.94, -0.21, 2.04); Mg (1.33, 0.90, 0.07); O (-0.36, -1.53, 0.44); O (1.96, -0.77, -0.56); Mg (-2.04, 0.92, 0.28); Si (-2.00, -1.45, 0.94); O (-2.14, -2.96, 1.45); Mg (-0.23, 0.54, 2.22); O (1.52, -2.99, 1.22); O (1.43, -0.23, 1.83)

Neighbours:
Mg: 4 with 3 O
O: 4 with 1 Mg and 1 Si, 2 with 2 Mg and 1 Si, 1 with 3 Mg, 1 with 1 Mg and 2 Si
Si: 2 with 4 O

Isomer C (Å):
14
Mg4Si2O8
O      -2.130     -1.309      1.352
O      -0.546     -3.743      1.141
Mg      1.603      1.353      0.575
O       1.763     -0.188     -0.636
O       2.445     -2.540      0.483
O      -0.313      1.314      0.378
O      -0.538     -2.086     -0.772
Si      1.982     -1.053      0.794
O       2.556      0.134      1.712
Mg     -0.106     -0.218     -0.895
O       0.369     -1.219      1.425
Si     -0.940     -2.239      0.841
Mg      0.921     -3.491     -0.063
Mg     -1.021      0.185      1.712

Neighbours:
Mg: 4 with 3 O
O: 4 with 1 Mg and 1 Si, 2 with 2 Mg and 1 Si, 1 with 3 Mg, 1 with 1 Mg and 2 Si
Si: 2 with 4 O

* * *

**Al2S3 clusters by size (errors not measured)**

| units | shape | neighbours per atom | binding energy per unit, from single units (eV) |
| --- | --- | --- | --- |
| 2 | compact | 2.8 | 3.54 |
| 3 | compact | 2.9 | 4.46 |